Relaxed molecules: calculated positions (Å); atoms in the order of the SMILES, hydrogens last

{"atoms": ["C", "C", "O", "C", "C", "O", "C", "B", "O", "O", "H", "H", "H", "H", "H", "H", "H", "H", "H"],
 "positions": [[-0.081, -2.313, -1.633], [0.358, -1.019, -1.009], [0.803, -0.104, -1.671], [0.199, -0.909, 0.497], [1.011, 0.212, 1.075], [0.499, 0.856, 2.24], [0.546, 1.598, 0.986], [-0.858, 1.943, 0.353], [-1.012, 2.18, -0.972], [-1.963, 1.979, 1.139], [-0.136, -2.21, -2.712], [0.639, -3.091, -1.377], [-1.046, -2.622, -1.23], [-0.863, -0.739, 0.699], [0.45, -1.865, 0.96], [2.082, 0.045, 1.106], [1.329, 2.351, 0.973], [-0.226, 1.94, -1.47], [-1.732, 1.769, 2.046]]}

Bonds of each atom but hydrogen, with their lengths:
C1: C2 1.502, H11 1.085, H12 1.091, H13 1.090
C2: C1 1.502, O3 1.214, C4 1.518
O3: C2 1.214
C4: C2 1.518, C5 1.500, H14 1.094, H15 1.091
C5: C4 1.500, O6 1.426, C7 1.465, H16 1.084
O6: C5 1.426, C7 1.458
C7: C5 1.465, O6 1.458, B8 1.578, H17 1.086
B8: C7 1.578, O9 1.355, O10 1.357
O9: B8 1.355, H18 0.961
O10: B8 1.357, H19 0.959

Double bond: C2=O3

SMILES: CC(=O)C[C@@H]1O[C@@H]1B(O)O


{"atoms": ["C", "C", "C", "C", "B", "O", "O", "C", "C", "C", "N", "C", "C", "H", "H", "H", "H", "H", "H", "H", "H", "H", "H"],
 "positions": [[0.799, -1.789, -0.294], [0.393, -0.671, 0.326], [1.356, 0.306, 0.879], [2.334, 0.939, 0.213], [2.647, 0.931, -1.323], [1.909, 0.318, -2.291], [3.741, 1.646, -1.71], [-1.046, -0.376, 0.53], [-2.0, -1.384, 0.67], [-3.333, -1.036, 0.832], [-3.777, 0.224, 0.874], [-2.858, 1.184, 0.753], [-1.499, 0.941, 0.589], [0.091, -2.497, -0.703], [1.852, -2.014, -0.394], [1.215, 0.519, 1.936], [2.959, 1.599, 0.807], [1.181, -0.192, -1.928], [3.861, 1.616, -2.662], [-1.711, -2.425, 0.673], [-4.084, -1.807, 0.944], [-3.225, 2.202, 0.79], [-0.808, 1.766, 0.492]]}

Bonds of each atom but hydrogen, with their lengths:
C1: C2 1.341, H14 1.082, H15 1.081
C2: C1 1.341, C3 1.479, C8 1.483
C3: C2 1.479, C4 1.342, H16 1.087
C4: C3 1.342, B5 1.568, H17 1.086
B5: C4 1.568, O6 1.363, O7 1.363
O6: B5 1.363, H18 0.960
O7: B5 1.363, H19 0.960
C8: C2 1.483, C9 1.395, C13 1.394
C9: C8 1.395, C10 1.387, H20 1.080
C10: C9 1.387, N11 1.337, H21 1.082
N11: C10 1.337, C12 1.334
C12: N11 1.334, C13 1.390, H22 1.083
C13: C8 1.394, C12 1.390, H23 1.081

Double bonds: C1=C2, C3=C4
Aromatic bonds: C8:C9, C8:C13, C9:C10, C10:N11, N11:C12, C12:C13

SMILES: C=C(/C=C\B(O)O)c1ccncc1